# Isomers, computed (gas phase, 298.15 K)

## C8H12O3S (±0.9 kJ/mol)

isomer: ΔH relative to the lowest isomer listed (kJ/mol)
- CS(=O)(=O)[C@@H]1C=C[C@H](CO)C=C1: 0.0
- CS(=O)(=O)[C@@H]1C=C[C@@H](CO)C=C1: 1.2

## C4H10NP (±0.7 kJ/mol)

- CP(C)/C=C\N: 0.0
- CP(C)/C=C/N: 1.2

## C12H13NO (±3 kJ/mol)

- C=Cc1cccc(/C=C/CC(N)=O)c1: 0.0
- NC(=O)[C@H]1C[C@@H]1/C=C/c1ccccc1: 21.0
- CC(=O)NC=C=CCc1ccccc1: 80.6
- C#CN1CCC[C@H]1Oc1ccccc1: 200.5
- C#CN(O)[C@H]1CCCc2ccccc21: 298.0
- C#CC[C@H](C=C)N/C=C\c1ccco1: 307.1

## C9H15N (±0.8 kJ/mol)

- CC(C)[C@H]1CC[C@@H](C#N)C1: 0.0
- CC(C)[C@H]1CC[C@H](C#N)C1: 0.2

## C12H21F2NO (±1.1 kJ/mol)

- CCO[C@]12CCC[C@@H](C(F)F)C[C@H]1CCN2: 0.0
- CCO[C@]12CCC[C@H](C(F)F)C[C@H]1CCN2: 0.3
- CCO[C@]12CCC[C@@H](C(F)F)C[C@@H]1CCN2: 5.1
- CCO[C@]12CCC[C@H](C(F)F)C[C@@H]1CCN2: 8.9

## C11H13NO2 (±1 kJ/mol)

- C=C[C@H](O/C=C\N)Oc1ccccc1: 0.0
- C=C[C@H](O/C=C/N)Oc1ccccc1: 15.6